Heats of reaction, computed (gas phase, 298.15 K, from a machine-learned potential, ±3 kJ/mol)

| reaction | type | reaction enthalpy (kJ/mol) |
| --- | --- | --- |
| CC(=O)CON=O + hydroxylamine (NO) -> CC(CON=O)=NO + water (O) | oxime formation | -48.9 |
| CC(=O)CON=O + hydrogen cyanide (C#N) -> CC(O)(C#N)CON=O | addition of hydrogen cyanide to the carbonyl group | -47.0 |
| CC(=O)CON=O + methane (C) -> acetaldehyde (CC=O) + CCON=O | exchange of groups with methane | 25.9 |
| CC(=O)CON=O + methanol (CO) -> COC(C)(O)CON=O | addition of methanol to the carbonyl group | -43.7 |
| CC(=O)CON=O + water (O) -> CC(O)(O)CON=O | hydration of the carbonyl group | -31.2 |
| CC(=O)CON=O + methylamine (CN) -> CN=C(C)CON=O + water (O) | imine formation with methylamine | -5.6 |
| CC(=O)CON=O + chlorine (ClCl) -> CC(=O)C(Cl)ON=O + hydrogen chloride (Cl) | chlorination of a saturated carbon | -118.8 |
| CC(=O)CON=O + water (O) -> CC(=O)CO + O=NO | hydrolysis of the nitrite | 5.1 |
| CC(=O)ON1CC1Oc1ccccc1 + nitric acid (O[N+](=O)[O-]) -> CC(=O)ON1CC1Oc1ccc([N+](=O)[O-])cc1 + water (O) | nitration of the aromatic ring with nitric acid | -130.7 |
| CC(=O)ON1CC1Oc1ccccc1 + methane (C) -> ethane (CC) + O=CON1CC1Oc1ccccc1 | exchange of groups with methane | 40.0 |
| CC(=O)ON1CC1Oc1ccccc1 + nitric acid (O[N+](=O)[O-]) -> CC(=O)ON1CC1Oc1ccccc1[N+](=O)[O-] + water (O) | nitration of the aromatic ring with nitric acid | -103.4 |
| CC(=O)ON1CC1Oc1ccccc1 + chlorine (ClCl) -> CC(=O)ON1CC1(Cl)Oc1ccccc1 + hydrogen chloride (Cl) | chlorination of a saturated carbon | -113.0 |
| CC(=O)ON1CC1Oc1ccccc1 + chlorine (ClCl) -> CC(=O)ON1C(Cl)C1Oc1ccccc1 + hydrogen chloride (Cl) | chlorination of a saturated carbon | -106.5 |
| CC(=O)ON1CC1Oc1ccccc1 + chlorine (ClCl) -> CC(=O)ON1CC1Oc1ccc(Cl)cc1 + hydrogen chloride (Cl) | chlorination of the aromatic ring | -121.9 |
| CC(=O)ON1CC1Oc1ccccc1 + chlorine (ClCl) -> CC(=O)ON1CC1Oc1cccc(Cl)c1 + hydrogen chloride (Cl) | chlorination of the aromatic ring | -122.5 |
| CC(C)C1CCC(Br)CC1S -> CC(C)C1CCC=CC1S + hydrogen bromide (Br) | loss of hydrogen bromide | 74.5 |
| CC(C)C1CCC(Br)CC1S + chlorine (ClCl) -> CC(CCl)C1CCC(Br)CC1S + hydrogen chloride (Cl) | chlorination of a saturated carbon | -121.5 |
| CC(C)C1CCC(Br)CC1S + methane (C) -> ethane (CC) + CCC1CCC(Br)CC1S | exchange of groups with methane | 13.7 |
| CC(C)C1CCC(Br)CC1S -> CC(C)C1CC=CCC1S + hydrogen bromide (Br) | loss of hydrogen bromide | 71.9 |
| CC(C)C1CCC(Br)CC1S + chlorine (ClCl) -> CC(C)(Cl)C1CCC(Br)CC1S + hydrogen chloride (Cl) | chlorination of a saturated carbon | -127.6 |
| CC(C)C1CCC(Br)CC1S + hydrogen chloride (Cl) -> CC(C)C1CCC(Cl)CC1S + hydrogen bromide (Br) | exchange of bromine for chlorine | 8.9 |
| CC(C)C1CCC(Br)CC1S + ammonia (N) -> CC(C)C1CCC(N)CC1S + hydrogen bromide (Br) | exchange of bromine for amino | 22.4 |